Computed positions (Å), displacements from the relaxed shape (Å), forces (eV/Å, ±0.009) and work on the way back, half of force times distance (eV), distorted molecules. Atoms in the order of the SMILES, hydrogens last

C#CCc1ccc(Br)cc1

atom  x (Å)   y (Å)   z (Å)   dx (Å)  dy (Å)  dz (Å)  Fx (eV/Å)  Fy (eV/Å)  Fz (eV/Å)  work (eV)
C1    1.479   2.521   1.894   0.099   -0.128  -0.002  1.057      1.221      2.790      0.029
C2    0.740   2.364   0.978   -0.010  0.050   0.052   -3.404     -0.800     -3.967     0.106
C3    -0.130  1.898   -0.299  -0.114  0.013   -0.053  5.957      2.336      1.032      0.352
C4    -0.126  0.472   -0.186  0.040   0.089   0.123   -2.506     -9.427     -1.602     0.568
C5    -1.225  -0.409  0.389   0.012   -0.161  0.073   2.817      7.642      -2.401     0.686
C6    -1.368  -1.839  0.046   0.006   -0.208  -0.233  -19.914    18.622     12.500     3.453
C7    -0.514  -2.354  -0.368  -0.093  0.029   0.026   25.969     -13.790    -14.536    1.596
Br8   -0.462  -4.170  -0.514  0.137   0.092   -0.054  -0.038     -2.718     0.038      0.129
C9    0.815   -1.791  -1.120  0.156   -0.012  -0.098  -8.183     1.429      4.971      0.890
C10   0.831   -0.502  -1.081  0.052   -0.107  -0.107  1.366      7.079      1.928      0.446
H11   1.820   2.928   2.840   -0.116  -0.016  0.089   0.223      -0.578     -0.751     0.042
H12   -1.059  2.356   -0.442  -0.059  0.003   -0.225  -1.254     0.762      0.331      -0.001
H13   0.615   2.282   -1.148  0.133   0.038   -0.001  -1.839     -1.046     1.346      0.143
H14   -1.930  0.396   0.894   0.047   0.052   0.054   0.554      -2.828     -0.609     0.077
H15   -1.986  -1.990  0.804   0.221   0.129   0.041   -3.688     -2.980     2.106      0.557
H16   1.335   -2.470  -1.541  -0.056  -0.090  0.000   3.867      -4.113     -2.900     -0.077
H17   1.731   0.098   -1.405  0.113   0.016   0.056   -0.984     -0.811     -0.279     0.070

Sum of the work: 9.065 eV. Energy above the relaxed shape: 8.538 eV

CP(C)/C=C(\O)C[SiH3]

atom  x (Å)   y (Å)   z (Å)   dx (Å)  dy (Å)  dz (Å)  Fx (eV/Å)  Fy (eV/Å)  Fz (eV/Å)  work (eV)
C1    2.269   -0.762  -0.945  -0.271  -0.133  0.032   4.362      10.214     -0.446     1.277
P2    1.630   0.792   0.245   -0.115  0.154   0.161   1.524      -3.660     -1.929     0.525
C3    2.654   0.181   1.727   0.030   -0.124  0.067   3.028      17.650     -1.053     1.084
C4    0.046   -0.031  0.328   -0.108  0.106   -0.080  8.486      -6.483     3.575      0.945
C5    -0.971  0.652   0.251   0.025   0.120   0.049   -3.127     -0.332     -1.410     0.094
O6    -1.035  1.846   -0.159  0.015   0.035   0.091   2.850      5.952      -2.386     -0.017
C7    -2.117  -0.112  0.340   0.244   -0.082  -0.055  -9.069     0.088      1.479      1.151
Si8   -3.416  -0.320  -1.225  -0.127  -0.073  0.004   6.545      4.272      -2.240     0.576
H9    2.053   -0.653  -1.956  0.004   -0.004  -0.007  -1.032     0.102      -1.553     -0.003
H10   2.337   -1.666  -0.618  -0.143  -0.045  -0.090  0.331      -5.327     2.510      0.017
H11   3.560   -0.132  -1.034  -0.029  0.239   0.095   -3.113     -2.465     0.272      0.237
H12   3.817   0.642   1.519   0.145   0.053   -0.038  -3.356     -1.947     0.795      0.310
H13   2.447   -0.665  1.809   -0.121  0.084   -0.125  -2.195     -13.327    1.692      0.533
H14   2.136   0.882   2.573   -0.046  -0.022  0.119   1.588      -1.920     -1.493     0.104
H15   -0.060  -1.164  0.704   -0.150  -0.009  -0.071  0.608      2.693      -1.071     0.020
H16   0.028   2.166   -0.469  0.168   0.047   -0.094  -4.028     -1.300     1.533      0.441
H17   -2.222  -1.096  0.880   0.072   -0.100  -0.014  1.138      1.149      -0.547     0.013
H18   -2.758  0.621   1.032   0.183   -0.021  0.000   0.269      -1.492     -1.031     -0.040
H19   -2.547  -0.979  -2.337  -0.060  0.102   -0.193  -0.918     -0.019     0.905      0.061
H20   -3.556  1.144   -1.984  0.010   0.091   -0.119  -0.340     -1.853     1.299      0.163
H21   -4.504  -0.966  -0.880  0.065   -0.035  0.073   -3.549     -1.994     1.097      0.040

Sum of the work: 7.529 eV. Energy above the relaxed shape: 7.914 eV

Cc1ccc(/C=C\C=C\CCl)cc1

atom  x (Å)   y (Å)   z (Å)   dx (Å)  dy (Å)  dz (Å)  Fx (eV/Å)  Fy (eV/Å)  Fz (eV/Å)  work (eV)
C1    2.384   3.665   -0.451  0.009   0.030   -0.017  -2.233     -0.277     1.780      0.029
C2    1.303   2.576   -0.603  -0.027  0.008   -0.001  1.677      0.907      -0.637     0.019
C3    0.859   2.175   -1.845  -0.003  -0.049  0.027   2.020      3.093      -2.865     0.117
C4    -0.112  1.288   -2.067  0.005   0.030   -0.034  -1.423     -1.601     -0.274     0.023
C5    -0.626  0.627   -0.964  0.028   0.045   -0.033  -2.310     -2.949     0.961      0.115
C6    -1.694  -0.462  -1.145  -0.003  -0.026  0.002   1.568      4.200      -1.670     0.059
C7    -1.788  -1.603  -0.555  0.053   0.000   -0.062  -2.325     -3.330     1.792      0.117
C8    -1.006  -2.162  0.528   -0.061  -0.012  0.019   4.005      6.752      -3.616     0.197
C9    -1.125  -3.264  1.078   0.087   0.010   -0.113  -4.362     -7.547     4.753      0.496
C10   -0.281  -3.872  2.188   -0.011  -0.010  0.013   0.342      -0.404     -0.592     0.004
Cl11  -0.980  -3.882  3.860   0.010   -0.018  0.035   -0.277     0.292      -0.494     0.013
C12   -0.202  0.875   0.322   -0.002  -0.066  -0.018  2.251      2.885      -1.373     0.085
C13   0.799   1.895   0.435   0.020   -0.021  -0.062  -0.855     -0.952     4.005      0.123
H14   2.774   3.632   0.569   0.022   -0.026  -0.017  -0.331     0.160      0.104      0.007
H15   3.223   3.479   -1.019  0.007   0.012   0.086   1.511      -0.313     -1.749     0.072
H16   1.974   4.668   -0.631  0.009   0.049   0.033   0.203      -0.331     -0.094     0.009
H17   1.305   2.735   -2.717  0.036   0.012   0.025   -0.540     -0.730     0.810      0.004
H18   -0.520  1.018   -3.044  -0.052  0.009   -0.018  0.419      0.295      0.212      0.011
H19   -2.423  -0.191  -1.887  -0.023  0.025   0.051   -0.254     -0.157     -0.310     0.007
H20   -2.688  -2.212  -0.791  -0.002  0.013   -0.030  0.679      0.332      -0.025     -0.002
H21   -0.037  -1.624  0.680   -0.032  0.016   -0.005  -0.757     -0.275     0.099      -0.010
H22   -2.188  -3.750  0.986   -0.037  0.042   -0.055  2.069      0.358      -0.100     0.028
H23   -0.035  -4.946  2.046   0.009   -0.043  0.088   -0.238     0.835      -0.300     0.032
H24   0.636   -3.309  2.277   -0.016  -0.016  0.041   0.298      0.066      0.026      0.002
H25   -0.608  0.521   1.215   0.028   0.044   0.000   -0.696     -0.933     0.870      0.030
H26   1.142   2.170   1.482   0.032   -0.011  -0.011  -0.445     -0.377     -1.315     -0.002

Sum of the work: 1.585 eV. Energy above the relaxed shape: 1.585 eV

c1ccc(CCOc2ccccc2)cc1

atom  x (Å)   y (Å)   z (Å)   dx (Å)  dy (Å)  dz (Å)  Fx (eV/Å)  Fy (eV/Å)  Fz (eV/Å)  work (eV)
C1    -1.914  -4.320  -1.084  0.001   0.002   0.003   0.313      0.174      0.568      -0.001
C2    -1.669  -4.034  0.288   0.030   0.021   0.028   -0.693     -1.947     -1.371     0.050
C3    -1.640  -2.723  0.686   -0.011  0.017   -0.022  0.736      -0.311     2.473      0.034
C4    -1.767  -1.693  -0.193  0.011   -0.018  -0.013  -0.226     2.058      0.040      0.020
C5    -1.670  -0.225  0.294   -0.015  0.028   0.000   0.922      -1.741     -0.691     0.031
C6    -0.219  0.226   0.153   0.004   -0.003  -0.007  -1.279     1.066      0.246      0.005
O7    -0.204  1.606   0.601   -0.020  0.030   0.002   0.578      -0.930     -0.341     0.020
C8    1.005   2.227   0.563   -0.012  0.013   0.017   1.161      0.085      -0.713     0.012
C9    2.229   1.630   0.106   0.030   0.005   0.001   -2.680     -0.031     0.563      0.040
C10   3.369   2.392   0.089   -0.004  0.013   -0.003  1.902      -1.107     -0.545     0.010
C11   3.398   3.690   0.494   0.019   -0.010  -0.018  -0.873     1.280      0.780      0.022
C12   2.185   4.251   0.961   -0.003  -0.026  0.007   1.432      1.949      -0.208     0.028
C13   1.003   3.589   0.951   -0.012  0.045   -0.022  -0.137     -2.310     0.005      0.051
C14   -1.984  -1.972  -1.526  0.012   -0.016  0.003   -0.068     1.441      -0.825     0.013
C15   -2.046  -3.255  -1.997  0.018   0.013   -0.016  -0.202     -1.533     0.453      0.015
H16   -1.990  -5.364  -1.409  -0.017  -0.021  0.027   0.043      0.522      0.058      0.005
H17   -1.612  -4.902  0.984   -0.026  -0.033  0.021   0.094      1.033      -0.461     0.023
H18   -1.462  -2.511  1.759   0.003   0.025   0.000   -0.190     -0.036     -0.721     0.001
H19   -1.937  -0.207  1.334   0.022   -0.038  -0.004  -0.304     0.293      0.410      0.010
H20   -2.302  0.405   -0.306  -0.002  0.004   -0.014  -0.322     0.303      -0.055     -0.001
H21   0.106   0.137   -0.875  0.002   -0.023  0.007   0.121      0.205      -0.362     0.004
H22   0.413   -0.386  0.759   -0.031  0.002   -0.011  0.546      -0.309     0.560      0.012
H23   2.226   0.595   -0.219  0.004   -0.004  0.008   0.160      0.222      0.070      0.000
H24   4.305   1.896   -0.226  0.017   -0.020  0.026   -0.580     0.387      0.090      0.008
H25   4.304   4.290   0.507   0.011   0.015   0.011   -0.194     -0.246     -0.060     0.003
H26   2.181   5.309   1.277   0.004   0.003   -0.007  0.091      -0.670     -0.099     0.000
H27   0.088   3.955   1.348   0.004   -0.020  0.036   -0.493     0.583      0.095      0.005
H28   -2.121  -1.120  -2.204  -0.001  0.017   0.024   0.074      -0.445     0.157      0.002
H29   -2.261  -3.460  -3.032  -0.023  0.007   -0.003  0.067      0.017      -0.118     0.001

Sum of the work: 0.423 eV. Energy above the relaxed shape: 0.430 eV